Bond strengths of C#CC1CCC(C=C)CC1, calculated (isolated molecules, 298.15 K, ±0.5 kcal/mol):

| bond | radicals formed | bond dissociation enthalpy (kcal/mol) |
| --- | --- | --- |
| C-C | [C]#C + C=CC1CC[CH]CC1 | 124.6 |
| C-C | C#CC1CC[CH]CC1 + vinyl radical, [CH]=C | 100.0 |
| C-H | [C]#CC1CCC(C=C)CC1 + hydrogen atom, [H] | 133.1 |
| C-H | C#C[C]1CCC(C=C)CC1 + hydrogen atom, [H] | 87.4 |
| C-H | C#CC1[CH]CC(C=C)CC1 + hydrogen atom, [H] | 100.0 |
| C-H | C#CC1C[CH]C(C=C)CC1 + hydrogen atom, [H] | 99.5 |
| C-H | C#CC1CC[C](C=C)CC1 + hydrogen atom, [H] | 84.0 |
| C-H | C#CC1CCC([C]=C)CC1 + hydrogen atom, [H] | 107.9 |
| C-H | [CH]=CC1CCC(C#C)CC1 + hydrogen atom, [H] | 111.4 |